Computed proton affinities (isolated molecules, 298.15 K, machine-learned potential, ±0.4 kcal/mol)

**NCC1=CCCC1**

| ion formed | atom | proton affinity (kcal/mol) |
| --- | --- | --- |
| [NH3+]CC1=CCCC1 | N | 221.0 |

**NCC1C=CCC1**

| ion formed | atom | proton affinity (kcal/mol) |
| --- | --- | --- |
| [NH3+]CC1C=CCC1 | N | 223.3 |